# Computed conformers (isolated molecules, atoms numbered as in the SMILES, hydrogens last, machine-learned potential, ±0.4 kJ/mol)

## CP(C)[C@]1(F)[C@@H](S)[C@@H]1C(=O)[C@@H](c1nnc[nH]1)[N+](=O)[O-]

| conformer | shape | ΔE (kJ/mol) |
| --- | --- | --- |
| 1 | C1-P2-C4-F5 63°; C4-C6-S7-H27 13°; C6-C8-C9-O10 8°; C8-C9-C11-C12 110°; C9-C11-C12-N13 -122° | 0.0 |
| 2 | C1-P2-C4-F5 -38°; C4-C6-S7-H27 9°; C6-C8-C9-O10 -8°; C8-C9-C11-C12 83°; C9-C11-C12-N13 -108° | 0.7 |
| 3 | C1-P2-C4-F5 140°; C4-C6-S7-H27 14°; C6-C8-C9-O10 -8°; C8-C9-C11-C12 45°; C9-C11-C12-N13 -117° | 5.5 |
| 4 | C1-P2-C4-F5 53°; C4-C6-S7-H27 15°; C6-C8-C9-O10 -150°; C8-C9-C11-C12 140°; C9-C11-C12-N13 -128° | 16.0 |

## CP(C)[C@@]1(F)CC[C@@H](CNc2c(C(N)=O)oc(F)c2O)CC1

| conformer | shape | ΔE (kJ/mol) |
| --- | --- | --- |
| 1 | C1-P2-C4-F5 -46°; C7-C8-C9-N10 72°; C8-C9-N10-C11 -73°; C9-N10-C11-C12 139°; C11-C12-C13-N14 -175°; P2 on C4 axial; F5 on C4 equatorial; C9 on C8 equatorial; hydrogen bond N10-H···O15 2.12 Å | 0.0 |
| 2 | C1-P2-C4-F5 51°; C7-C8-C9-N10 -175°; C8-C9-N10-C11 62°; C9-N10-C11-C12 -130°; C11-C12-C13-N14 177°; P2 on C4 axial; F5 on C4 equatorial; C9 on C8 equatorial; hydrogen bond N10-H···O15 2.19 Å | 0.8 |
| 3 | C1-P2-C4-F5 49°; C7-C8-C9-N10 -63°; C8-C9-N10-C11 175°; C9-N10-C11-C12 145°; C11-C12-C13-N14 -178°; P2 on C4 axial; F5 on C4 equatorial; C9 on C8 equatorial; hydrogen bond N10-H···O15 2.11 Å | 5.2 |
| 4 | C1-P2-C4-F5 66°; C7-C8-C9-N10 180°; C8-C9-N10-C11 57°; C9-N10-C11-C12 -143°; C11-C12-C13-N14 177°; P2 on C4 equatorial; F5 on C4 axial; C9 on C8 axial; hydrogen bond N10-H···O15 2.12 Å | 11.1 |
| 5 | C1-P2-C4-F5 -51°; C7-C8-C9-N10 -66°; C8-C9-N10-C11 156°; C9-N10-C11-C12 -137°; C11-C12-C13-N14 177°; P2 on C4 equatorial; F5 on C4 axial; C9 on C8 axial; hydrogen bond N10-H···O15 2.13 Å | 11.7 |

## CP(C)[C@]1(F)CCO[C@@H]1CC(=O)O

| conformer | shape | ΔE (kJ/mol) |
| --- | --- | --- |
| 1 | C1-P2-C4-F5 51°; O8-C9-C10-C11 52°; C9-C10-C11-O12 -126°; C10-C11-O13-H27 -179° | 0.0 |
| 2 | C1-P2-C4-F5 -44°; O8-C9-C10-C11 -70°; C9-C10-C11-O12 -156°; C10-C11-O13-H27 179° | 9.9 |
| 3 | C1-P2-C4-F5 52°; O8-C9-C10-C11 -49°; C9-C10-C11-O12 -136°; C10-C11-O13-H27 -8°; hydrogen bond O13-H···O8 1.77 Å | 9.9 |
| 4 | C1-P2-C4-F5 -43°; O8-C9-C10-C11 69°; C9-C10-C11-O12 36°; C10-C11-O13-H27 -178° | 10.3 |
| 5 | C1-P2-C4-F5 54°; O8-C9-C10-C11 56°; C9-C10-C11-O12 -129°; C10-C11-O13-H27 -180° | 11.3 |

## CP(C)[C@]1(F)CO[C@H](C(N)=O)[C@](OCc2nnn[nH]2)([N+](=O)[O-])C1

| conformer | shape | ΔE (kJ/mol) |
| --- | --- | --- |
| 1 | C1-P2-C4-F5 53°; O7-C8-C9-N10 6°; C8-C9-N10-H33 -10°; C8-C12-O13-C14 -62°; C12-O13-C14-C15 96°; hydrogen bond N19-H···O11 1.98 Å | 0.0 |
| 2 | C1-P2-C4-F5 72°; O7-C8-C9-N10 9°; C8-C9-N10-H33 -11°; C8-C12-O13-C14 -51°; C12-O13-C14-C15 118° | 8.7 |
| 3 | C1-P2-C4-F5 176°; O7-C8-C9-N10 15°; C8-C9-N10-H33 -13°; C8-C12-O13-C14 -47°; C12-O13-C14-C15 -142°; hydrogen bond N19-H···O21 2.17 Å | 9.8 |
| 4 | C1-P2-C4-F5 54°; O7-C8-C9-N10 6°; C8-C9-N10-H33 -15°; C8-C12-O13-C14 85°; C12-O13-C14-C15 -94°; hydrogen bond N19-H···O11 1.81 Å | 11.4 |
| 5 | C1-P2-C4-F5 -162°; O7-C8-C9-N10 125°; C8-C9-N10-H33 13°; C8-C12-O13-C14 -178°; C12-O13-C14-C15 -156°; P2 on C4 equatorial; F5 on C4 axial; C9 on C8 axial; O13 on C12 axial; N20 on C12 equatorial | 12.4 |

## CP(C)[C@]1(F)CO[C@](N)(CCc2ccccc2)[C@H]2CCO[C@H]21

| conformer | shape | ΔE (kJ/mol) |
| --- | --- | --- |
| 1 | C1-P2-C4-F5 58°; O7-C8-N9-H31 -60°; O7-C8-C10-C11 53°; C8-C10-C11-C12 -81°; C10-C11-C12-C13 106°; P2 on C4 equatorial; F5 on C4 axial; N9 on C8 equatorial; C10 on C8 axial; C19 on C18 axial; O21 on C22 equatorial | 0.0 |
| 2 | C1-P2-C4-F5 59°; O7-C8-N9-H31 -55°; O7-C8-C10-C11 -173°; C8-C10-C11-C12 -177°; C10-C11-C12-C13 -84° | 7.7 |
| 3 | C1-P2-C4-F5 55°; O7-C8-N9-H31 -66°; O7-C8-C10-C11 164°; C8-C10-C11-C12 -84°; C10-C11-C12-C13 -61°; P2 on C4 equatorial; F5 on C4 axial; N9 on C8 equatorial; C10 on C8 axial; C19 on C18 axial; O21 on C22 equatorial | 8.2 |
| 4 | C1-P2-C4-F5 59°; O7-C8-N9-H31 -53°; O7-C8-C10-C11 -177°; C8-C10-C11-C12 83°; C10-C11-C12-C13 -135° | 10.7 |
| 5 | C1-P2-C4-F5 57°; O7-C8-N9-H31 171°; O7-C8-C10-C11 52°; C8-C10-C11-C12 -82°; C10-C11-C12-C13 -71°; P2 on C4 equatorial; F5 on C4 axial; N9 on C8 equatorial; C10 on C8 axial; C19 on C18 axial; O21 on C22 equatorial | 11.2 |

## CP(C)[C@]1(F)CO[C@](N)(CCc2ccccc2)[C@H]2CCO[C@@H]21

| conformer | shape | ΔE (kJ/mol) |
| --- | --- | --- |
| 1 | C1-P2-C4-F5 -39°; O7-C8-N9-H31 -70°; O7-C8-C10-C11 48°; C8-C10-C11-C12 64°; C10-C11-C12-C13 70°; P2 on C4 axial; F5 on C4 equatorial; N9 on C8 axial; C10 on C8 equatorial; C19 on C18 equatorial; O21 on C22 equatorial | 0.0 |
| 2 | C1-P2-C4-F5 64°; O7-C8-N9-H31 173°; O7-C8-C10-C11 -58°; C8-C10-C11-C12 76°; C10-C11-C12-C13 -113°; P2 on C4 axial; F5 on C4 equatorial; N9 on C8 axial; C10 on C8 equatorial; C19 on C18 equatorial; O21 on C22 equatorial | 3.2 |
| 3 | C1-P2-C4-F5 60°; O7-C8-N9-H31 -62°; O7-C8-C10-C11 -60°; C8-C10-C11-C12 -77°; C10-C11-C12-C13 -55° | 3.7 |
| 4 | C1-P2-C4-F5 -39°; O7-C8-N9-H31 -68°; O7-C8-C10-C11 -179°; C8-C10-C11-C12 -66°; C10-C11-C12-C13 -61°; P2 on C4 axial; F5 on C4 equatorial; N9 on C8 axial; C10 on C8 equatorial; C19 on C18 equatorial; O21 on C22 equatorial | 3.9 |
| 5 | C1-P2-C4-F5 -39°; O7-C8-N9-H31 -37°; O7-C8-C10-C11 59°; C8-C10-C11-C12 -176°; C10-C11-C12-C13 -94° | 10.9 |